Proton affinities, computed (isolated molecules, 298.15 K, ±0.5 kcal/mol):

**CC(=O)OCc1ccc([N+](=O)[O-])cc1**

| ion formed | atom | proton affinity (kcal/mol) |
| --- | --- | --- |
| CC(=[OH+])OCc1ccc([N+](=O)[O-])cc1 | O | 193.8 |
| CC(=O)[OH+]Cc1ccc([N+](=O)[O-])cc1 | O | 176.4 |

**CN=CCCCO**

| ion formed | atom | proton affinity (kcal/mol) |
| --- | --- | --- |
| C[NH+]=CCCCO | N | 233.0 |

**CC(=O)Oc1ccc([Si](C)(C)C)s1**

| ion formed | atom | proton affinity (kcal/mol) |
| --- | --- | --- |
| CC(=[OH+])Oc1ccc([Si](C)(C)C)s1 | O | 200.2 |

**CCC(CC(=O)O)(OC)OC**

| ion formed | atom | proton affinity (kcal/mol) |
| --- | --- | --- |
| CCC(CC(=O)O)(OC)[OH+]C | O | 210.7 |
| CCC(CC(O)=[OH+])(OC)OC | O | 209.5 |